## Conformers, calculated (gas phase, atoms numbered as in the SMILES, hydrogens last, from a machine-learned potential, ±0.4 kJ/mol)

### COC(=O)c1ccc2ccc(C(=O)O)cc2n1

conformer: shape, energy above the lowest (kJ/mol)
1: C1-O2-C3-O4 0°; O2-C3-C5-C6 180°; C10-C11-C12-O13 0°; C11-C12-O14-H25 180°, 0.0
2: C1-O2-C3-O4 0°; O2-C3-C5-C6 -180°; C10-C11-C12-O13 -179°; C11-C12-O14-H25 -180°, 2.2
3: C1-O2-C3-O4 0°; O2-C3-C5-C6 0°; C10-C11-C12-O13 0°; C11-C12-O14-H25 180°, 6.4
4: C1-O2-C3-O4 0°; O2-C3-C5-C6 0°; C10-C11-C12-O13 -180°; C11-C12-O14-H25 -180°, 9.1

### NC(=O)/C=C/[C@H](O)c1ccc(C(F)(F)F)cc1

1: H18-N1-C2-O3 175°; N1-C2-C4-C5 179°; C4-C5-C6-O7 2°; C5-C6-O7-H23 -175°; C5-C6-C8-C9 66°, 0.0
2: H18-N1-C2-O3 -169°; N1-C2-C4-C5 -175°; C4-C5-C6-O7 10°; C5-C6-O7-H23 62°; C5-C6-C8-C9 -75°, 4.0
3: H18-N1-C2-O3 0°; N1-C2-C4-C5 177°; C4-C5-C6-O7 -123°; C5-C6-O7-H23 50°; C5-C6-C8-C9 108°, 4.1
4: H18-N1-C2-O3 5°; N1-C2-C4-C5 179°; C4-C5-C6-O7 -120°; C5-C6-O7-H23 52°; C5-C6-C8-C9 115°, 4.1
5: H18-N1-C2-O3 7°; N1-C2-C4-C5 178°; C4-C5-C6-O7 -122°; C5-C6-O7-H23 51°; C5-C6-C8-C9 -85°, 4.1

### NC(=O)/C=C\[C@H](O)c1ccc(C(F)(F)F)cc1

1: H18-N1-C2-O3 -175°; N1-C2-C4-C5 -163°; C4-C5-C6-O7 -70°; C5-C6-O7-H23 70°; C5-C6-C8-C9 117°; hydrogen bond O7-H···O3 1.90 Å, 0.0
2: H18-N1-C2-O3 -176°; N1-C2-C4-C5 -165°; C4-C5-C6-O7 -68°; C5-C6-O7-H23 70°; C5-C6-C8-C9 113°; hydrogen bond O7-H···O3 1.89 Å, 0.1
3: H18-N1-C2-O3 -177°; N1-C2-C4-C5 -174°; C4-C5-C6-O7 31°; C5-C6-O7-H23 -47°; C5-C6-C8-C9 92°; hydrogen bond O7-H···O3 1.72 Å, 4.5
4: H18-N1-C2-O3 174°; N1-C2-C4-C5 167°; C4-C5-C6-O7 51°; C5-C6-O7-H23 -55°; C5-C6-C8-C9 -59°; hydrogen bond O7-H···O3 1.75 Å, 5.4
5: H18-N1-C2-O3 172°; N1-C2-C4-C5 165°; C4-C5-C6-O7 53°; C5-C6-O7-H23 -56°; C5-C6-C8-C9 -57°; hydrogen bond O7-H···O3 1.76 Å, 5.4

### NC(=O)[C@]1(COc2cc3ccncc3o2)CC[C@H]1B(O)O

1: H22-N1-C2-O3 6°; N1-C2-C4-C5 -71°; C2-C4-C5-O6 173°; C4-C5-O6-C7 -174°; C5-O6-C7-C8 -2°; hydrogen bond N1-H···O21 2.19 Å, 0.0
2: H22-N1-C2-O3 -171°; N1-C2-C4-C5 -140°; C2-C4-C5-O6 70°; C4-C5-O6-C7 -174°; C5-O6-C7-C8 2°, 12.8
3: H22-N1-C2-O3 -6°; N1-C2-C4-C5 -97°; C2-C4-C5-O6 74°; C4-C5-O6-C7 -82°; C5-O6-C7-C8 163°; hydrogen bond N1-H···O21 2.27 Å, 18.9
4: H22-N1-C2-O3 -11°; N1-C2-C4-C5 67°; C2-C4-C5-O6 176°; C4-C5-O6-C7 -171°; C5-O6-C7-C8 -2°, 27.1
5: H22-N1-C2-O3 172°; N1-C2-C4-C5 83°; C2-C4-C5-O6 70°; C4-C5-O6-C7 -78°; C5-O6-C7-C8 154°, 37.2

### NC(=O)[C@]1(COc2cc3ccncc3o2)CC[C@@H]1B(O)O

1: H22-N1-C2-O3 -172°; N1-C2-C4-C5 35°; C2-C4-C5-O6 -68°; C4-C5-O6-C7 -179°; C5-O6-C7-C8 -1°, 0.0
2: H22-N1-C2-O3 -2°; N1-C2-C4-C5 133°; C2-C4-C5-O6 179°; C4-C5-O6-C7 179°; C5-O6-C7-C8 -174°; hydrogen bond O20-H···O3 1.84 Å, 0.5
3: H22-N1-C2-O3 -2°; N1-C2-C4-C5 46°; C2-C4-C5-O6 -69°; C4-C5-O6-C7 179°; C5-O6-C7-C8 1°, 1.4
4: H22-N1-C2-O3 11°; N1-C2-C4-C5 68°; C2-C4-C5-O6 75°; C4-C5-O6-C7 -68°; C5-O6-C7-C8 139°, 18.6

### O[C@H]1C[C@H]1C1CCC1

1: H9-O1-C2-C3 -146°; C3-C4-C5-C6 -95°, 0.0
2: H9-O1-C2-C3 72°; C3-C4-C5-C6 161°, 0.5
3: H9-O1-C2-C3 -145°; C3-C4-C5-C6 -99°, 4.4
4: H9-O1-C2-C3 73°; C3-C4-C5-C6 -95°, 4.9
5: H9-O1-C2-C3 74°; C3-C4-C5-C6 25°, 6.9